Deprotonation enthalpy by substituent, computed (isolated molecules, 298.15 K, ±2 kJ/mol)

substituent      molecule                 product                      deprotonation enthalpy (kJ/mol)
nitro            CC(CN(C)C)C[N+](=O)[O-]  CC([CH-][N+](=O)[O-])CN(C)C  1485.3
formyl           CC(CC=O)CN(C)C           CC([CH-]C=O)CN(C)C           1515.7
acetyl           CC(=O)CC(C)CN(C)C        CC(=O)[CH-]C(C)CN(C)C        1529.6
methylsulfonyl   CC(CN(C)C)CS(C)(=O)=O    CC([CH-]S(C)(=O)=O)CN(C)C    1538.4
carboxy          CC(CC(=O)O)CN(C)C        CC([CH-]C(=O)O)CN(C)C        1540.5
methoxycarbonyl  COC(=O)CC(C)CN(C)C       COC(=O)[CH-]C(C)CN(C)C       1550.9
cyano            CC(CC#N)CN(C)C           CC([CH-]C#N)CN(C)C           1565.2
carbamoyl        CC(CC(N)=O)CN(C)C        CC([CH-]C(N)=O)CN(C)C        1566.4